## Calculated geometry (isolated molecules, Å, at the energy minimum)

25
C12H9N3O
H 3.193 -1.146 -0.686
C 1.282 -0.165 -0.743
C -2.570 0.999 1.171
C -0.290 -4.002 -1.527
H -0.763 0.510 -0.942
C -0.374 1.965 1.744
H 0.125 2.643 2.436
C 0.242 -2.695 -1.267
O -0.738 2.917 -0.427
N -0.708 -5.061 -1.736
C 1.618 -2.536 -1.088
C -0.612 -1.592 -1.202
N -3.058 0.149 0.557
H -1.675 -1.717 -1.341
C 2.129 -1.275 -0.832
C 0.022 2.367 0.336
H 2.990 1.148 -0.512
H 0.006 0.963 1.950
H -2.136 1.907 2.992
H 2.270 -3.395 -1.148
N 1.372 2.183 0.057
H -2.257 3.007 1.615
C -1.885 2.038 1.941
C -0.091 -0.332 -0.952
C 1.908 1.123 -0.396

Structure: N#CCCC(=O)/N=C\c1ccc(C#N)cc1